Calculated bond lengths and angles (gas phase, atoms numbered as in the SMILES, hydrogens last)

**CN[C@H]1C[C@@H]1NC(C)=O**

| bond | length (Å) |
| --- | --- |
| C1-N2 | 1.459 |
| N2-C3 | 1.428 |
| C3-C4 | 1.500 |
| C4-C5 | 1.502 |
| C5-N6 | 1.426 |
| N6-C7 | 1.363 |
| C7-C8 | 1.509 |
| C7=O9 | 1.217 |
| C5-C3 | 1.497 |
| C1-H10 | 1.096 |
| C1-H11 | 1.088 |
| C1-H12 | 1.088 |
| N2-H13 | 1.011 |
| C3-H14 | 1.088 |
| C4-H15 | 1.079 |
| C4-H16 | 1.080 |
| C5-H17 | 1.081 |
| N6-H18 | 1.003 |
| C8-H19 | 1.088 |
| C8-H20 | 1.088 |
| C8-H21 | 1.087 |

| angle | value (degrees) |
| --- | --- |
| C1-N2-C3 | 112.0 |
| N2-C3-C4 | 117.6 |
| N2-C3-C5 | 116.1 |
| C4-C3-C5 | 60.2 |
| C3-C4-C5 | 59.8 |
| C4-C5-N6 | 117.6 |
| C4-C5-C3 | 60.0 |
| N6-C5-C3 | 118.6 |
| C5-N6-C7 | 121.2 |
| N6-C7-C8 | 115.6 |
| N6-C7-O9 | 122.2 |
| C8-C7-O9 | 122.2 |

**CN[C@H]1C[C@H]1OC(F)(F)F**

| bond | length (Å) |
| --- | --- |
| C1-N2 | 1.455 |
| N2-C3 | 1.425 |
| C3-C4 | 1.511 |
| C4-C5 | 1.486 |
| C5-O6 | 1.412 |
| O6-C7 | 1.338 |
| C7-F8 | 1.340 |
| C7-F9 | 1.340 |
| C7-F10 | 1.319 |
| C5-C3 | 1.501 |
| C1-H11 | 1.097 |
| C1-H12 | 1.089 |
| C1-H13 | 1.088 |
| N2-H14 | 1.010 |
| C3-H15 | 1.089 |
| C4-H16 | 1.078 |
| C4-H17 | 1.080 |
| C5-H18 | 1.080 |

| angle | value (degrees) |
| --- | --- |
| C1-N2-C3 | 112.4 |
| N2-C3-C4 | 115.9 |
| N2-C3-C5 | 118.7 |
| C4-C3-C5 | 59.1 |
| C3-C4-C5 | 60.1 |
| C4-C5-O6 | 115.5 |
| C4-C5-C3 | 60.8 |
| O6-C5-C3 | 119.6 |
| C5-O6-C7 | 114.5 |
| O6-C7-F8 | 113.2 |
| O6-C7-F9 | 112.4 |
| O6-C7-F10 | 108.4 |
| F8-C7-F9 | 106.2 |
| F8-C7-F10 | 108.3 |

**CN[C@H]1C[C@]2(C#CN3CCCC3)C[C@H](S)CC[C@@]12B(O)O**

| bond | length (Å) |
| --- | --- |
| C1-N2 | 1.454 |
| N2-C3 | 1.443 |
| C3-C4 | 1.554 |
| C4-C5 | 1.556 |
| C5-C6 | 1.474 |
| C6#C7 | 1.213 |
| C7-N8 | 1.341 |
| N8-C9 | 1.463 |
| C9-C10 | 1.519 |
| C10-C11 | 1.530 |
| C11-C12 | 1.532 |
| C5-C13 | 1.524 |
| C13-C14 | 1.541 |
| C14-S15 | 1.817 |
| C14-C16 | 1.543 |
| C16-C17 | 1.546 |
| C17-C18 | 1.521 |
| C18-B19 | 1.587 |
| B19-O20 | 1.365 |
| B19-O21 | 1.371 |
| C18-C3 | 1.599 |
| C18-C5 | 1.555 |
| C12-N8 | 1.473 |
| C1-H22 | 1.090 |
| C1-H23 | 1.088 |
| C1-H24 | 1.097 |
| N2-H25 | 1.012 |
| C3-H26 | 1.093 |
| C4-H27 | 1.087 |
| C4-H28 | 1.086 |
| C9-H29 | 1.097 |
| C9-H30 | 1.088 |
| C10-H31 | 1.090 |
| C10-H32 | 1.087 |
| C11-H33 | 1.087 |
| C11-H34 | 1.090 |
| C12-H35 | 1.090 |
| C12-H36 | 1.091 |
| C13-H37 | 1.089 |
| C13-H38 | 1.090 |
| C14-H39 | 1.092 |
| S15-H40 | 1.339 |
| C16-H41 | 1.091 |
| C16-H42 | 1.096 |
| C17-H43 | 1.092 |
| C17-H44 | 1.095 |
| O20-H45 | 0.961 |
| O21-H46 | 0.957 |

| angle | value (degrees) |
| --- | --- |
| C1-N2-C3 | 112.3 |
| N2-C3-C4 | 114.4 |
| N2-C3-C18 | 119.5 |
| C4-C3-C18 | 86.5 |
| C3-C4-C5 | 88.6 |
| C4-C5-C6 | 106.3 |
| C4-C5-C13 | 130.0 |
| C4-C5-C18 | 87.9 |
| C6-C5-C13 | 107.7 |
| C6-C5-C18 | 113.0 |
| C13-C5-C18 | 110.5 |
| C5-C6-C7 | 172.6 |
| C6-C7-N8 | 179.6 |
| C7-N8-C9 | 119.3 |

**CN[C@H]1C[C@]2([C@@H](O)SC)CC[C@]2(S(C)(=O)=O)[C@H](Br)[C@H]1S(C)(=O)=O**

| bond | length (Å) |
| --- | --- |
| C1-N2 | 1.459 |
| N2-C3 | 1.461 |
| C3-C4 | 1.520 |
| C4-C5 | 1.517 |
| C5-C6 | 1.540 |
| C6-O7 | 1.422 |
| C6-S8 | 1.808 |
| S8-C9 | 1.803 |
| C5-C10 | 1.552 |
| C10-C11 | 1.532 |
| C11-C12 | 1.558 |
| C12-S13 | 1.827 |
| S13-C14 | 1.759 |
| S13=O15 | 1.439 |
| S13=O16 | 1.437 |
| C12-C17 | 1.560 |
| C17-Br18 | 1.979 |
| C17-C19 | 1.542 |
| C19-S20 | 1.813 |
| S20-C21 | 1.765 |
| S20=O22 | 1.439 |
| S20=O23 | 1.438 |
| C19-C3 | 1.530 |
| C12-C5 | 1.591 |
| C1-H24 | 1.089 |
| C1-H25 | 1.088 |
| C1-H26 | 1.096 |
| N2-H27 | 1.014 |
| C3-H28 | 1.094 |
| C4-H29 | 1.092 |
| C4-H30 | 1.093 |
| C6-H31 | 1.086 |
| O7-H32 | 0.961 |
| C9-H33 | 1.087 |
| C9-H34 | 1.087 |
| C9-H35 | 1.087 |
| C10-H36 | 1.089 |
| C10-H37 | 1.086 |
| C11-H38 | 1.087 |
| C11-H39 | 1.082 |
| C14-H40 | 1.089 |
| C14-H41 | 1.084 |
| C14-H42 | 1.086 |
| C17-H43 | 1.086 |
| C19-H44 | 1.090 |
| C21-H45 | 1.088 |
| C21-H46 | 1.086 |
| C21-H47 | 1.085 |

| angle | value (degrees) |
| --- | --- |
| C1-N2-C3 | 112.6 |
| N2-C3-C4 | 112.5 |
| N2-C3-C19 | 111.5 |
| C4-C3-C19 | 111.8 |
| C3-C4-C5 | 114.6 |
| C4-C5-C6 | 109.9 |
| C4-C5-C10 | 117.4 |
| C4-C5-C12 | 117.5 |
| C6-C5-C10 | 107.3 |
| C6-C5-C12 | 115.8 |
| C10-C5-C12 | 86.9 |
| C5-C6-O7 | 109.7 |
| C5-C6-S8 | 112.4 |
| O7-C6-S8 | 110.6 |